Geometry (computed, isolated molecules, Å, at the energy minimum):

22
C6H13ClNP
H -1.791 -3.043 1.062
C 1.681 1.787 0.827
H 2.482 1.047 0.789
H -1.435 1.012 1.354
H -0.053 2.244 -2.613
C -0.902 -2.640 0.577
C -0.127 1.190 -2.373
Cl 0.711 0.278 -3.670
H -2.369 -0.331 2.006
H -0.608 -0.303 2.223
H 0.970 1.481 1.596
H -0.645 -3.296 -0.253
C 0.522 0.935 -1.041
H 2.110 2.740 1.121
C -1.423 -0.063 1.538
H 1.133 -0.625 0.323
P -1.270 -0.959 -0.057
H -1.160 0.853 -2.388
H -0.080 -2.632 1.295
N 1.036 1.950 -0.469
C 0.462 -0.474 -0.523
H 0.758 -1.154 -1.325
SMILES: C/N=C(/CCl)CP(C)C

25
C11H11ClN2
C 0.480 1.019 -2.661
C -1.263 -0.508 1.421
H -1.475 1.514 0.712
H -1.254 -0.183 -2.289
C -2.067 0.743 1.198
H -0.140 -2.073 4.015
H 3.078 1.403 -0.511
H -2.456 1.095 2.145
H 1.674 -0.125 0.830
C -0.726 -1.200 0.186
C 0.120 -0.271 -0.647
C 1.342 0.191 -0.150
C -0.303 0.157 -1.903
H -0.812 -2.942 2.636
C 1.701 1.465 -2.158
C 2.133 1.051 -0.895
Cl -3.461 0.432 0.115
C 2.517 2.350 -2.938
H -0.144 -2.074 0.472
H 0.151 1.345 -3.636
N 3.177 3.062 -3.569
N -1.093 -0.855 2.633
H -1.573 -1.547 -0.405
C -0.292 -2.032 2.941
H 0.685 -2.016 2.456
SMILES: C/N=C(/CCl)Cc1ccc(C#N)cc1

25
C11H11ClN2
H -0.120 1.854 -0.915
C -0.485 -0.789 -1.305
H -2.142 -1.078 1.729
H -0.473 -1.460 1.273
H 1.866 3.012 0.011
H -0.272 -1.846 -1.474
C 0.744 -0.103 -0.764
H 3.851 -0.757 0.453
H -0.790 -0.340 -2.248
C 2.978 1.197 0.291
C -3.755 0.196 0.251
H -4.616 0.530 -0.320
N 5.055 2.401 1.270
C -1.642 -0.666 -0.344
H 1.870 -1.907 -0.484
C 0.752 1.287 -0.618
C 2.982 -0.191 0.152
N -2.621 0.084 -0.655
C 4.127 1.864 0.832
C -1.506 -1.451 0.936
C 1.859 1.938 -0.098
Cl -1.968 -3.156 0.644
C 1.866 -0.830 -0.373
H -4.011 -0.742 0.745
H -3.550 0.952 1.012
SMILES: C/N=C(\CCl)Cc1ccc(C#N)cc1

21
C8H10ClNO
C -0.669 -0.864 -0.222
C 1.247 0.462 1.926
C 0.802 -0.672 -0.328
H 0.279 0.136 2.301
C -2.808 -1.392 0.152
C 1.492 1.871 -1.512
H 2.222 1.236 -2.016
O -1.446 0.084 -0.821
H 1.727 2.905 -1.744
C -2.743 -0.257 -0.582
H -3.704 -1.886 0.481
C -1.451 -1.788 0.391
N 1.550 1.694 -0.066
H 1.290 -1.544 0.106
H -3.484 0.399 -0.998
C 1.241 0.566 0.429
H -1.102 -2.644 0.940
Cl 2.435 -0.759 2.485
H 0.501 1.640 -1.904
H 1.097 -0.604 -1.373
H 1.527 1.416 2.356
SMILES: C/N=C(/CCl)Cc1ccco1

21
C8H10ClNO
C 1.968 1.378 1.018
H -3.330 -1.281 -0.619
H 3.980 0.716 1.798
C 3.162 0.590 1.112
H -1.732 -1.482 0.912
N -1.630 -0.378 -1.542
C -1.342 -0.471 0.911
H 0.000 1.447 -1.636
C -1.076 0.046 -0.480
C -2.634 -1.429 -1.447
C 1.238 0.851 0.003
O 1.891 -0.219 -0.535
C 3.058 -0.357 0.152
H 1.690 2.226 1.619
Cl -2.569 0.568 1.704
H -0.448 -0.419 1.524
H -3.200 -1.445 -2.374
C -0.086 1.182 -0.584
H 3.694 -1.164 -0.162
H -0.481 2.043 -0.041
H -2.154 -2.402 -1.334
SMILES: C/N=C(\CCl)Cc1ccco1

15
C4H8ClNS
H -0.994 -1.768 -0.803
N 0.983 -0.067 0.953
H -2.147 -0.451 -0.453
C -1.428 -0.842 -1.167
C 0.190 2.148 0.626
H 0.557 -2.097 0.984
S -0.165 0.407 -1.507
H 2.262 -1.684 0.960
Cl -1.550 2.434 0.921
C 1.292 -1.420 0.547
C 0.410 0.739 0.160
H 1.303 -1.548 -0.538
H 0.498 2.867 -0.128
H -1.925 -1.026 -2.116
H 0.713 2.309 1.562
SMILES: C/N=C(/CCl)SC